Conformers (calculated, isolated molecules, atoms numbered as in the SMILES, hydrogens last, from a machine-learned potential, ±0.4 kJ/mol)

FC(F)(F)O[C@@H]1CCNc2nsnc2S1:

conformer: shape, relative energy (kJ/mol)
- 1: F1-C2-O5-C6 -177°; C2-O5-C6-C7 -135°, 0.0
- 2: F1-C2-O5-C6 63°; C2-O5-C6-C7 -134°, 3.3
- 3: F1-C2-O5-C6 64°; C2-O5-C6-C7 -140°, 4.2
- 4: F1-C2-O5-C6 180°; C2-O5-C6-C7 -121°, 6.5
- 5: F1-C2-O5-C6 -79°; C2-O5-C6-C7 50°, 9.3

FC(F)(F)O[C@@H]1CCOC1:

- 1: F1-C2-O5-C6 66°; C2-O5-C6-C7 -158°, 0.0
- 2: F1-C2-O5-C6 177°; C2-O5-C6-C7 -90°, 6.1
- 3: F1-C2-O5-C6 -53°; C2-O5-C6-C7 67°, 14.7
- 4: F1-C2-O5-C6 52°; C2-O5-C6-C7 29°, 19.4